Conformers, computed (gas phase, atoms numbered as in the SMILES, hydrogens last, machine-learned potential, ±0.4 kJ/mol):

CSCOC(=O)NCc1ccccc1

conformer: shape, ΔE (kJ/mol)
- 1: C1-S2-C3-O4 -80°; S2-C3-O4-C5 98°; C3-O4-C5-O6 2°; O4-C5-N7-C8 -166°; C5-N7-C8-C9 84°, 0.0
- 2: C1-S2-C3-O4 -67°; S2-C3-O4-C5 108°; C3-O4-C5-O6 8°; O4-C5-N7-C8 22°; C5-N7-C8-C9 65°, 1.9
- 3: C1-S2-C3-O4 -81°; S2-C3-O4-C5 97°; C3-O4-C5-O6 3°; O4-C5-N7-C8 173°; C5-N7-C8-C9 162°, 2.6
- 4: C1-S2-C3-O4 70°; S2-C3-O4-C5 179°; C3-O4-C5-O6 -1°; O4-C5-N7-C8 170°; C5-N7-C8-C9 -88°, 4.0
- 5: C1-S2-C3-O4 -70°; S2-C3-O4-C5 175°; C3-O4-C5-O6 0°; O4-C5-N7-C8 169°; C5-N7-C8-C9 -86°, 4.1

N#CCOC(=O)NCC(N)=O

- 1: C2-C3-O4-C5 75°; C3-O4-C5-O6 4°; O4-C5-N7-C8 177°; C5-N7-C8-C9 -81°; N7-C8-C9-N10 68°; hydrogen bond N10-H···O6 2.12 Å, 0.0
- 2: C2-C3-O4-C5 80°; C3-O4-C5-O6 4°; O4-C5-N7-C8 -180°; C5-N7-C8-C9 -179°; N7-C8-C9-N10 179°, 0.9
- 3: C2-C3-O4-C5 80°; C3-O4-C5-O6 3°; O4-C5-N7-C8 179°; C5-N7-C8-C9 83°; N7-C8-C9-N10 -68°; hydrogen bond N10-H···O6 2.10 Å, 1.6
- 4: C2-C3-O4-C5 -180°; C3-O4-C5-O6 0°; O4-C5-N7-C8 180°; C5-N7-C8-C9 -179°; N7-C8-C9-N10 179°, 2.4

N#CCOC(=O)NCCN

- 1: C2-C3-O4-C5 -82°; C3-O4-C5-O6 -4°; O4-C5-N7-C8 -174°; C5-N7-C8-C9 -161°; N7-C8-C9-N10 -56°, 0.0
- 2: C2-C3-O4-C5 -179°; C3-O4-C5-O6 -1°; O4-C5-N7-C8 175°; C5-N7-C8-C9 157°; N7-C8-C9-N10 56°, 0.8
- 3: C2-C3-O4-C5 81°; C3-O4-C5-O6 6°; O4-C5-N7-C8 175°; C5-N7-C8-C9 -79°; N7-C8-C9-N10 -58°, 3.4
- 4: C2-C3-O4-C5 178°; C3-O4-C5-O6 0°; O4-C5-N7-C8 180°; C5-N7-C8-C9 100°; N7-C8-C9-N10 -59°, 7.2